Computed conformers (isolated molecules, atoms numbered as in the SMILES, hydrogens last, ±0.1 kcal/mol)

Cc1c[nH]c(N[C@@H](N)/N=N/[C@H]2[C@H](Br)[C@H](C(=O)O)O[C@@]2(O)NO)n1

conformer  shape                                                                                                                                                                                                relative energy (kcal/mol)
1          N4-C5-N6-C7 -39°; C5-N6-C7-N8 73°; N6-C7-N8-H31 59°; N6-C7-N9-N10 -139°; N9-N10-C11-C12 12°; hydrogen bond N4-H···N8 2.27 Å                                                                          0.00
2          N4-C5-N6-C7 101°; C5-N6-C7-N8 71°; N6-C7-N8-H31 -51°; N6-C7-N9-N10 92°; N9-N10-C11-C12 -11°; hydrogen bond O20-H···O22 2.00 Å                                                                        0.96
3          N4-C5-N6-C7 41°; C5-N6-C7-N8 -65°; N6-C7-N8-H31 171°; N6-C7-N9-N10 129°; N9-N10-C11-C12 135°; hydrogen bond N4-H···N8 2.23 Å; hydrogen bond O17-H···O18 1.98 Å                                       2.04
4          N4-C5-N6-C7 -42°; C5-N6-C7-N8 76°; N6-C7-N8-H31 58°; N6-C7-N9-N10 142°; N9-N10-C11-C12 132°; hydrogen bond N4-H···N8 2.29 Å                                                                          2.13
5          N4-C5-N6-C7 -71°; C5-N6-C7-N8 168°; N6-C7-N8-H31 -55°; N6-C7-N9-N10 -25°; N9-N10-C11-C12 135°; hydrogen bond O17-H···O18 1.96 Å; hydrogen bond O20-H···O22 2.07 Å; hydrogen bond N21-H···N23 2.08 Å  2.26

Cc1c[nH]c([Si@@](CCN)(CCc2ccccc2)[C@@H](C)F)c1C(N)=O

conformer  shape                                                                                                                             relative energy (kcal/mol)
1          N4-C5-Si6-C7 117°; C5-Si6-C7-C8 -25°; Si6-C7-C8-N9 -176°; C7-C8-N9-H34 -177°; C5-Si6-C10-C11 49°                                  0.00
2          N4-C5-Si6-C7 -8°; C5-Si6-C7-C8 60°; Si6-C7-C8-N9 -90°; C7-C8-N9-H34 177°; C5-Si6-C10-C11 -18°; hydrogen bond N4-H···N9 1.89 Å     0.79
3          N4-C5-Si6-C7 93°; C5-Si6-C7-C8 69°; Si6-C7-C8-N9 174°; C7-C8-N9-H34 58°; C5-Si6-C10-C11 161°                                      2.91
4          N4-C5-Si6-C7 121°; C5-Si6-C7-C8 -28°; Si6-C7-C8-N9 -179°; C7-C8-N9-H34 179°; C5-Si6-C10-C11 44°                                   3.19
5          N4-C5-Si6-C7 -161°; C5-Si6-C7-C8 78°; Si6-C7-C8-N9 -49°; C7-C8-N9-H34 -51°; C5-Si6-C10-C11 -63°; hydrogen bond N9-H···O24 2.12 Å  3.93

Cc1c[nH]c([Si@@](CCN)(CCc2ccccc2)[C@H](C)F)c1C(N)=O

conformer  shape                                                                                                                          relative energy (kcal/mol)
1          N4-C5-Si6-C7 -1°; C5-Si6-C7-C8 174°; Si6-C7-C8-N9 180°; C7-C8-N9-H34 180°; C5-Si6-C10-C11 -54°                                 0.00
2          N4-C5-Si6-C7 3°; C5-Si6-C7-C8 -58°; Si6-C7-C8-N9 94°; C7-C8-N9-H34 -177°; C5-Si6-C10-C11 161°; hydrogen bond N4-H···N9 1.89 Å  0.57
3          N4-C5-Si6-C7 131°; C5-Si6-C7-C8 162°; Si6-C7-C8-N9 59°; C7-C8-N9-H34 -173°; C5-Si6-C10-C11 -57°                                1.29
4          N4-C5-Si6-C7 6°; C5-Si6-C7-C8 -169°; Si6-C7-C8-N9 -57°; C7-C8-N9-H34 82°; C5-Si6-C10-C11 -65°                                  2.43
5          N4-C5-Si6-C7 3°; C5-Si6-C7-C8 75°; Si6-C7-C8-N9 174°; C7-C8-N9-H34 177°; C5-Si6-C10-C11 -26°                                   3.33